**Conformers (calculated, isolated molecules, atoms numbered as in the SMILES, hydrogens last, ±0.4 kJ/mol)**

C=C[C@]1(C(F)F)CNC[C@H]1F:

conformer,shape,relative energy (kJ/mol)
1,C1-C2-C3-C4 -139°; C2-C3-C4-F5 58°,0.00
2,C1-C2-C3-C4 -73°; C2-C3-C4-F5 61°,4.94
3,C1-C2-C3-C4 -14°; C2-C3-C4-F5 62°,7.64
4,C1-C2-C3-C4 -2°; C2-C3-C4-F5 59°,9.25
5,C1-C2-C3-C4 -2°; C2-C3-C4-F5 179°,11.40

CN(C)[N@]1C[C@H]1c1ccncc1:

conformer,shape,relative energy (kJ/mol)
1,C1-N2-N4-C5 154°; C5-C6-C7-C8 -129°,0.00
2,C1-N2-N4-C5 -89°; C5-C6-C7-C8 -25°,9.94